## Conformers, calculated (gas phase, atoms numbered as in the SMILES, hydrogens last, from a machine-learned potential, ±0.4 kJ/mol)

### CSCCN=O

conformer: shape | ΔE (kJ/mol)
- 1: C1-S2-C3-C4 73°; S2-C3-C4-N5 179°; C3-C4-N5-O6 -1° | 0.0
- 2: C1-S2-C3-C4 -179°; S2-C3-C4-N5 -179°; C3-C4-N5-O6 0° | 0.1
- 3: C1-S2-C3-C4 66°; S2-C3-C4-N5 63°; C3-C4-N5-O6 -127° | 1.0
- 4: C1-S2-C3-C4 72°; S2-C3-C4-N5 -176°; C3-C4-N5-O6 -120° | 1.3
- 5: C1-S2-C3-C4 -179°; S2-C3-C4-N5 -174°; C3-C4-N5-O6 -122° | 2.7

13
CSCCN=O conformer 1, 0.0 kJ/mol
C -1.94 -0.18 0.81
S -0.37 -0.22 1.68
C 0.75 -0.49 0.29
C 0.89 0.74 -0.58
N 1.82 0.61 -1.74
O 2.35 -0.47 -1.82
H -2.72 -0.09 1.57
H -2.01 0.66 0.13
H -2.09 -1.11 0.27
H 1.71 -0.76 0.72
H 0.40 -1.34 -0.29
H -0.05 1.06 -1.03
H 1.27 1.60 -0.02

13
CSCCN=O conformer 2, 0.1 kJ/mol
C -1.67 -0.56 1.63
S -1.36 -0.56 -0.15
C 0.31 0.11 -0.12
C 0.80 0.22 -1.55
N 2.18 0.75 -1.70
O 2.72 1.03 -0.66
H -0.96 -1.19 2.15
H -1.62 0.46 2.02
H -2.68 -0.95 1.78
H 0.97 -0.54 0.46
H 0.30 1.10 0.35
H 0.18 0.87 -2.15
H 0.82 -0.75 -2.05

13
CSCCN=O conformer 3, 1.0 kJ/mol
C 1.50 -1.13 0.56
S -0.23 -1.20 1.07
C -0.70 0.52 0.79
C -0.69 0.93 -0.67
N -1.70 0.13 -1.41
O -1.25 -0.42 -2.38
H 1.59 -0.95 -0.51
H 2.03 -0.36 1.11
H 1.93 -2.10 0.80
H -0.05 1.18 1.36
H -1.71 0.61 1.19
H 0.29 0.82 -1.15
H -1.03 1.97 -0.76

13
CSCCN=O conformer 4, 1.3 kJ/mol
C -1.19 -1.64 0.73
S -1.30 -0.82 -0.87
C -0.44 0.72 -0.49
C 1.06 0.53 -0.31
N 1.64 1.83 0.10
O 2.46 2.26 -0.68
H -1.73 -2.57 0.64
H -0.16 -1.86 1.00
H -1.65 -1.03 1.51
H -0.63 1.38 -1.33
H -0.87 1.17 0.41
H 1.27 -0.15 0.51
H 1.54 0.18 -1.23

### C[Si](C)(C)[C@H](CC(F)(F)F)N=O

- 1: C1-Si2-C5-C6 -60°; Si2-C5-C6-C7 154°; C5-C6-C7-F8 177°; Si2-C5-N11-O12 104° | 0.0
- 2: C1-Si2-C5-C6 56°; Si2-C5-C6-C7 163°; C5-C6-C7-F8 178°; Si2-C5-N11-O12 -93° | 1.3
- 3: C1-Si2-C5-C6 -86°; Si2-C5-C6-C7 71°; C5-C6-C7-F8 168°; Si2-C5-N11-O12 110° | 3.5
- 4: C1-Si2-C5-C6 154°; Si2-C5-C6-C7 68°; C5-C6-C7-F8 170°; Si2-C5-N11-O12 -95° | 8.6
- 5: C1-Si2-C5-C6 72°; Si2-C5-C6-C7 -44°; C5-C6-C7-F8 -170°; Si2-C5-N11-O12 129° | 10.2

### C[Si](C)(C)[C@H](CC1CC1)N=O

- 1: C1-Si2-C5-C6 -179°; Si2-C5-C6-C7 170°; C5-C6-C7-C8 -82°; Si2-C5-N10-O11 107° | 0.0
- 2: C1-Si2-C5-C6 -72°; Si2-C5-C6-C7 171°; C5-C6-C7-C8 153°; Si2-C5-N10-O11 -98° | 0.6
- 3: C1-Si2-C5-C6 178°; Si2-C5-C6-C7 164°; C5-C6-C7-C8 160°; Si2-C5-N10-O11 101° | 2.5
- 4: C1-Si2-C5-C6 -73°; Si2-C5-C6-C7 73°; C5-C6-C7-C8 77°; Si2-C5-N10-O11 107° | 4.5

### C[Si](C)(C)[C@H](CCCl)N=O

- 1: C1-Si2-C5-C6 -179°; Si2-C5-C6-C7 170°; C5-C6-C7-Cl8 -65°; Si2-C5-N9-O10 109° | 0.0
- 2: C1-Si2-C5-C6 175°; Si2-C5-C6-C7 172°; C5-C6-C7-Cl8 -66°; Si2-C5-N9-O10 -92° | 2.5
- 3: C1-Si2-C5-C6 -58°; Si2-C5-C6-C7 172°; C5-C6-C7-Cl8 -176°; Si2-C5-N9-O10 107° | 2.8
- 4: C1-Si2-C5-C6 177°; Si2-C5-C6-C7 174°; C5-C6-C7-Cl8 -179°; Si2-C5-N9-O10 -94° | 3.5
- 5: C1-Si2-C5-C6 162°; Si2-C5-C6-C7 64°; C5-C6-C7-Cl8 57°; Si2-C5-N9-O10 108° | 6.6

### C[Si](C)(C)[C@H](CCl)N=O

- 1: C1-Si2-C5-C6 -60°; Si2-C5-C6-Cl7 168°; Si2-C5-N8-O9 105° | 0.0
- 2: C1-Si2-C5-C6 55°; Si2-C5-C6-Cl7 171°; Si2-C5-N8-O9 -94° | 0.1
- 3: C1-Si2-C5-C6 -65°; Si2-C5-C6-Cl7 79°; Si2-C5-N8-O9 106° | 2.3
- 4: C1-Si2-C5-C6 -158°; Si2-C5-C6-Cl7 -47°; Si2-C5-N8-O9 122° | 2.9
- 5: C1-Si2-C5-C6 -90°; Si2-C5-C6-Cl7 61°; Si2-C5-N8-O9 -95° | 5.0

### C[Si](C)(C)[C@H](CN)N=O

- 1: C1-Si2-C5-C6 64°; Si2-C5-C6-N7 175°; C5-C6-N7-H22 -171°; Si2-C5-N8-O9 110° | 0.0
- 2: C1-Si2-C5-C6 62°; Si2-C5-C6-N7 178°; C5-C6-N7-H22 -55°; Si2-C5-N8-O9 107° | 0.5
- 3: C1-Si2-C5-C6 174°; Si2-C5-C6-N7 170°; C5-C6-N7-H22 -178°; Si2-C5-N8-O9 -93° | 1.0
- 4: C1-Si2-C5-C6 37°; Si2-C5-C6-N7 60°; C5-C6-N7-H22 -176°; Si2-C5-N8-O9 106° | 2.9
- 5: C1-Si2-C5-C6 79°; Si2-C5-C6-N7 -51°; C5-C6-N7-H22 63°; Si2-C5-N8-O9 115° | 4.9